Vibrations (computed, gas phase, harmonic):

CC(C)[C@@H]1[C@@H](CC(=O)C2CCCC2)C[C@H]2CSCC[C@]21O, C18H30O2S

Frequencies (harmonic, cm-1): 17, 26, 37, 46, 70, 81, 98, 119, 146, 170, 183, 194, 217, 244, 263, 278, 279, 297, 298, 321, 329, 350, 368, 397, 417, 427, 463, 470, 500, 516, 533, 545, 567, 590, 653, 661, 669, 718, 750, 769, 812, 826, 838, 855, 869, 884, 894, 915, 920, 928, 932, 936, 945, 964, 974, 988, 1001, 1030, 1034, 1041, 1048, 1058, 1068, 1082, 1094, 1103, 1109, 1134, 1137, 1152, 1162, 1174, 1180, 1196, 1206, 1212, 1217, 1232, 1248, 1255, 1260, 1265, 1279, 1291, 1299, 1313, 1316, 1317, 1341, 1344, 1348, 1354, 1355, 1358, 1361, 1365, 1372, 1388, 1391, 1399, 1403, 1410, 1418, 1461, 1472, 1485, 1490, 1494, 1494, 1496, 1497, 1501, 1508, 1513, 1518, 1528, 1763, 2974, 2989, 3019, 3022, 3028, 3032, 3038, 3038, 3042, 3046, 3048, 3050, 3061, 3063, 3065, 3070, 3080, 3083, 3089, 3089, 3098, 3100, 3103, 3109, 3111, 3112, 3119, 3122, 3139, 3723
Zero-point energy: 12.433 eV
Entropy at 298.15 K (vibrations below 60 cm^-1 counted as 60): 627.7 J/(mol K)
Rotational constants (GHz): 0.464, 0.150, 0.123

CC(C)[C@@H]1[C@@H](B(O)O)C[C@@H]1Cl, C7H14BClO2

Frequencies (harmonic, cm-1): 20, 66, 75, 96, 148, 160, 207, 230, 248, 299, 315, 362, 377, 453, 487, 532, 537, 584, 642, 668, 693, 794, 879, 903, 932, 941, 966, 976, 987, 1009, 1018, 1035, 1080, 1115, 1157, 1170, 1198, 1224, 1241, 1252, 1268, 1275, 1306, 1315, 1360, 1402, 1404, 1416, 1421, 1434, 1481, 1493, 1500, 1511, 1517, 3024, 3024, 3026, 3042, 3047, 3067, 3096, 3101, 3108, 3113, 3128, 3138, 3855, 3896
Zero-point energy: 5.756 eV
Entropy at 298.15 K (vibrations below 60 cm^-1 counted as 60): 463.2 J/(mol K)
Rotational constants (GHz): 1.199, 0.670, 0.510

CC(C)[C@@H]1[C@@H](Cl)C[C@H]1B(O)O, C7H14BClO2

Frequencies (harmonic, cm-1): 16, 63, 68, 120, 130, 192, 226, 242, 282, 292, 318, 342, 360, 445, 464, 504, 541, 541, 595, 662, 743, 799, 876, 931, 931, 937, 965, 973, 1004, 1027, 1038, 1065, 1093, 1116, 1144, 1165, 1183, 1209, 1242, 1243, 1257, 1281, 1306, 1331, 1358, 1395, 1401, 1407, 1423, 1432, 1496, 1499, 1501, 1515, 1522, 3002, 3011, 3019, 3031, 3034, 3077, 3087, 3092, 3104, 3109, 3120, 3145, 3850, 3876
Zero-point energy: 5.751 eV
Entropy at 298.15 K (vibrations below 60 cm^-1 counted as 60): 462.7 J/(mol K)
Rotational constants (GHz): 1.106, 0.680, 0.467